Geometry, computed (gas phase, Å, at the energy minimum)

31
C10H14N3O3P
C -1.5337 -0.9741 0.1972
C -1.4237 2.4114 -0.5041
N 0.3398 -3.9692 -0.9401
P -0.9565 1.5989 1.0864
H -2.1544 4.3108 -1.2454
H -2.7012 3.9212 0.3851
C -0.4941 -0.0490 0.4446
H -1.9876 -2.9635 -0.5015
C 1.1683 -1.7189 -0.2441
H -3.0125 0.0854 1.0918
N -2.8603 -0.6105 0.3756
C 2.5786 -2.0315 -0.4978
O 1.3915 -4.5065 -0.6193
H 1.1978 1.8314 2.1810
N 3.4746 -1.3399 0.0956
C -1.8564 3.8595 -0.3002
H -2.2407 1.8254 -0.9284
H 2.8613 -2.8186 -1.1852
H 1.6275 0.2512 0.3800
C 0.6741 2.3707 1.3932
C -1.2160 -2.2376 -0.2902
C 0.8169 -0.4425 0.2145
H 0.5040 3.3881 1.7420
H 1.2986 2.4053 0.5000
C 0.1077 -2.5914 -0.4894
H -1.0480 4.4632 0.1121
H -0.5810 2.3457 -1.1960
H 5.3248 -1.1917 0.2149
H -3.5030 -1.3815 0.4451
O -0.5436 -4.5052 -1.5934
O 4.7472 -1.7364 -0.3241

Structure: CC[P@](C)c1cc(/C=N/O)c([N+](=O)[O-])cc1N